## Calculated acidities of [N-]=[N+]=CC(=O)Cc1ccc(N)cc1 (isolated molecules, 298.15 K, from a machine-learned potential, ±0.02 eV)

| ion formed | atom | deprotonation enthalpy (eV) |
| --- | --- | --- |
| [N-]=[N+]=CC(=O)[CH-]c1ccc(N)cc1 | C | 15.205 |
| [N-]=[N+]=CC(=O)Cc1ccc([NH-])cc1 | N | 15.518 |